Conformers (computed, gas phase, atoms numbered as in the SMILES, hydrogens last, machine-learned potential, ±0.1 kcal/mol):

C[C@]1(F)[C@H](O)CC[C@H](C(=O)O)[C@@H](NN)N1C#N

{"conformer": "1", "shape": "C2-C4-O5-H22 -65°; C7-C8-C9-O10 -87°; C8-C9-O11-H28 -177°; C8-C12-N13-N14 -172°; C12-N13-N14-H31 81°", "delta_e_kcal_per_mol": 0.00}
{"conformer": "2", "shape": "C2-C4-O5-H22 63°; C7-C8-C9-O10 101°; C8-C9-O11-H28 178°; C8-C12-N13-N14 -175°; C12-N13-N14-H31 -85°", "delta_e_kcal_per_mol": 0.86}
{"conformer": "3", "shape": "C2-C4-O5-H22 163°; C7-C8-C9-O10 -90°; C8-C9-O11-H28 -177°; C8-C12-N13-N14 -177°; C12-N13-N14-H31 83°", "delta_e_kcal_per_mol": 1.43}
{"conformer": "4", "shape": "C2-C4-O5-H22 60°; C7-C8-C9-O10 -156°; C8-C9-O11-H28 177°; C8-C12-N13-N14 -179°; C12-N13-N14-H31 -41°", "delta_e_kcal_per_mol": 1.87}
{"conformer": "5", "shape": "C2-C4-O5-H22 -60°; C7-C8-C9-O10 99°; C8-C9-O11-H28 178°; C8-C12-N13-N14 178°; C12-N13-N14-H31 -170°", "delta_e_kcal_per_mol": 4.49}

C[C@]1(F)[C@H](O)CC[C@@H](C(=O)O)[C@H](NN)N1C#N

{"conformer": "1", "shape": "C2-C4-O5-H22 -77°; C7-C8-C9-O10 67°; C8-C9-O11-H28 179°; C8-C12-N13-N14 173°; C12-N13-N14-H31 89°", "delta_e_kcal_per_mol": 0.00}
{"conformer": "2", "shape": "C2-C4-O5-H22 -78°; C7-C8-C9-O10 -105°; C8-C9-O11-H28 -179°; C8-C12-N13-N14 177°; C12-N13-N14-H31 -84°", "delta_e_kcal_per_mol": 0.23}
{"conformer": "3", "shape": "C2-C4-O5-H22 73°; C7-C8-C9-O10 64°; C8-C9-O11-H28 179°; C8-C12-N13-N14 175°; C12-N13-N14-H31 92°", "delta_e_kcal_per_mol": 1.56}
{"conformer": "4", "shape": "C2-C4-O5-H22 -160°; C7-C8-C9-O10 -15°; C8-C9-O11-H28 -4°; C8-C12-N13-N14 172°; C12-N13-N14-H31 36°", "delta_e_kcal_per_mol": 1.56}
{"conformer": "5", "shape": "C2-C4-O5-H22 75°; C7-C8-C9-O10 68°; C8-C9-O11-H28 178°; C8-C12-N13-N14 -62°; C12-N13-N14-H31 -97°", "delta_e_kcal_per_mol": 2.02}